Molecules relaxed and distorted: calculated positions (bohr); atoms in the order of the SMILES, hydrogens last

NCBC1CCC1

Relaxed:
19
positions
N 1.725 0.858 4.617
C 1.980 -1.648 3.473
B 1.393 -1.797 0.581
C 0.437 0.474 -0.976
C -0.023 0.364 -3.860
C -2.742 1.315 -3.430
C -2.540 0.459 -0.651
H 2.310 0.844 6.436
H 2.825 2.123 3.702
H 0.662 -2.940 4.414
H 3.847 -2.532 3.759
H 1.480 -3.843 -0.384
H 1.110 2.331 -0.393
H -0.003 -1.584 -4.528
H 1.203 1.495 -5.061
H -4.248 0.503 -4.573
H -2.841 3.367 -3.547
H -3.299 1.666 0.825
H -3.274 -1.452 -0.402

0.0129 hartree higher:
19
positions
N 1.726 0.942 4.647
C 2.015 -1.637 3.560
B 1.363 -1.860 0.610
C 0.469 0.426 -0.969
C 0.042 0.389 -3.807
C -2.786 1.332 -3.516
C -2.609 0.434 -0.648
H 2.287 0.809 6.426
H 2.829 2.127 3.680
H 0.682 -3.012 4.393
H 3.851 -2.503 3.738
H 1.454 -3.896 -0.365
H 1.124 2.336 -0.414
H -0.014 -1.596 -4.579
H 1.216 1.511 -5.122
H -4.241 0.529 -4.568
H -2.837 3.329 -3.520
H -3.322 1.683 0.804
H -3.259 -1.471 -0.394

C=C(CO/C=C\c1ccco1)c1ccc(F)cc1

Relaxed:
31
positions
C 0.861 3.989 -5.008
C 1.511 1.981 -3.621
C 1.659 -0.611 -4.772
O 0.143 -2.357 -3.391
C -2.382 -1.974 -3.685
C -4.027 -2.322 -1.797
C -3.386 -2.927 0.781
C -1.191 -3.326 2.073
C -1.886 -3.739 4.648
C -4.441 -3.574 4.735
O -5.395 -3.079 2.405
C 2.013 2.150 -0.874
C 4.055 0.884 0.220
C 4.493 0.994 2.803
C 2.836 2.367 4.290
F 3.227 2.453 6.796
C 0.788 3.637 3.286
C 0.389 3.514 0.694
H 0.399 3.795 -6.990
H 0.801 5.865 -4.199
H 3.569 -1.372 -4.683
H 1.070 -0.553 -6.752
H -2.995 -1.440 -5.566
H -6.013 -2.118 -2.223
H 0.672 -3.304 1.269
H -0.651 -4.109 6.220
H -5.802 -3.756 6.231
H 5.333 -0.197 -0.954
H 6.071 0.032 3.667
H -0.476 4.657 4.520
H -1.243 4.436 -0.122

0.0228 hartree higher:
31
positions
C 0.899 3.944 -4.963
C 1.496 2.021 -3.635
C 1.706 -0.639 -4.857
O 0.196 -2.329 -3.376
C -2.345 -2.006 -3.686
C -4.001 -2.368 -1.770
C -3.437 -2.914 0.816
C -1.187 -3.276 2.048
C -1.875 -3.718 4.636
C -4.416 -3.610 4.694
O -5.434 -3.135 2.459
C 1.990 2.128 -0.876
C 4.154 0.897 0.289
C 4.573 0.981 2.857
C 2.814 2.353 4.296
F 3.254 2.438 6.829
C 0.791 3.642 3.333
C 0.368 3.498 0.690
H 0.354 3.781 -7.015
H 0.824 5.858 -4.132
H 3.604 -1.404 -4.722
H 1.088 -0.600 -6.760
H -3.003 -1.449 -5.525
H -6.047 -2.124 -2.179
H 0.741 -3.246 1.290
H -0.672 -4.082 6.211
H -5.736 -3.778 6.181
H 5.431 -0.211 -0.944
H 6.082 0.111 3.617
H -0.485 4.680 4.484
H -1.190 4.443 -0.069

O=C(O)/C(=C\Br)C1CC1

0.0375 hartree higher:
16
positions
O 1.340 1.266 -5.148
C 1.750 0.390 -3.091
O 3.383 -1.539 -2.726
C 0.581 1.199 -0.666
C -0.258 3.549 -0.276
Br -0.188 6.252 -2.552
C 0.387 -0.744 1.361
C -1.670 -2.702 1.183
C -1.763 -0.715 3.210
H 4.045 -1.944 -4.376
H -1.045 4.079 1.527
H 2.721 -1.630 2.264
H -1.209 -4.616 1.712
H -2.995 -2.517 -0.361
H -1.359 -1.276 5.128
H -3.180 0.740 3.023

Relaxed:
16
positions
O 1.340 1.266 -5.148
C 1.750 0.390 -3.091
O 3.383 -1.539 -2.726
C 0.581 1.199 -0.666
C -0.258 3.549 -0.276
Br -0.188 6.252 -2.552
C 0.387 -0.744 1.361
C -1.670 -2.702 1.183
C -1.763 -0.715 3.210
H 4.045 -1.944 -4.376
H -1.045 4.079 1.527
H 2.181 -1.426 2.055
H -1.209 -4.616 1.712
H -2.995 -2.517 -0.361
H -1.359 -1.276 5.128
H -3.180 0.740 3.023

C=C[C@H]1[C@@H]2C=C[C@H]12

0.0126 hartree higher:
15
positions
C 1.877 3.566 2.435
C 0.299 3.054 0.664
C -0.959 0.782 -0.136
C 0.431 -0.927 -2.003
C -1.223 -3.175 -2.610
C -1.459 -3.842 -0.168
C 0.173 -1.683 0.757
H 2.696 5.401 2.784
H 2.417 2.045 3.686
H -0.258 4.808 -0.638
H -2.996 0.840 -0.345
H 2.143 -0.307 -2.918
H -2.139 -3.776 -4.332
H -2.637 -5.182 0.823
H 1.687 -1.764 2.115

Relaxed:
15
positions
C 1.877 3.566 2.435
C 0.249 3.213 0.546
C -0.959 0.782 -0.136
C 0.431 -0.927 -2.003
C -1.223 -3.175 -2.610
C -1.459 -3.842 -0.168
C 0.173 -1.683 0.757
H 2.696 5.401 2.784
H 2.417 2.045 3.686
H -0.258 4.808 -0.638
H -2.996 0.840 -0.345
H 2.143 -0.307 -2.918
H -2.139 -3.776 -4.332
H -2.637 -5.182 0.823
H 1.687 -1.764 2.115

C=C[C@H](O/C=C/C(N)=O)c1ccc(C#N)cc1

Relaxed:
29
positions
C -5.628 -0.757 4.686
C -3.949 -1.982 3.275
C -2.624 -0.797 1.074
O -3.147 -2.356 -1.064
C -2.656 -1.387 -3.362
C -1.595 0.837 -3.928
C -1.289 1.468 -6.636
N -0.116 3.722 -7.084
O -2.047 0.133 -8.351
C 0.186 -0.591 1.577
C 1.092 1.451 2.974
C 3.641 1.655 3.537
C 5.312 -0.205 2.693
C 7.956 0.000 3.256
N 10.090 0.171 3.711
C 4.416 -2.258 1.303
C 1.860 -2.445 0.751
H -6.517 -1.651 6.294
H -6.161 1.173 4.270
H -3.425 -3.918 3.689
H -3.405 1.087 0.736
H -3.238 -2.649 -4.858
H -0.930 2.149 -2.513
H 0.336 4.114 -8.884
H 0.816 4.622 -5.705
H -0.208 2.884 3.634
H 4.350 3.236 4.615
H 5.724 -3.687 0.656
H 1.161 -4.021 -0.343

0.1384 hartree higher:
29
positions
C -5.711 -0.785 4.950
C -3.987 -1.882 3.476
C -2.576 -0.885 1.312
O -3.226 -2.342 -1.161
C -2.788 -1.457 -3.377
C -1.502 0.691 -3.933
C -1.376 1.512 -6.649
N -0.141 3.642 -6.958
O -2.242 -0.101 -8.412
C 0.119 -0.423 1.624
C 1.084 1.464 3.039
C 3.438 1.675 3.553
C 5.286 0.021 2.602
C 7.997 0.063 3.320
N 10.174 0.032 3.546
C 4.622 -2.307 1.472
C 2.045 -2.429 0.803
H -6.640 -1.681 6.380
H -6.081 1.181 4.309
H -3.507 -4.176 3.839
H -3.400 1.087 0.885
H -3.137 -2.750 -4.769
H -1.081 1.939 -2.522
H 0.279 3.925 -8.936
H 0.779 4.560 -5.568
H -0.317 3.011 3.572
H 4.531 3.366 4.591
H 5.860 -3.609 0.808
H 1.104 -4.032 -0.214

N#C[C@](N)(CC(F)(F)F)C(F)F

Relaxed:
17
positions
N -4.688 2.308 0.831
C -2.951 1.049 0.413
C -0.774 -0.661 -0.007
N -0.231 -2.281 2.140
C 1.593 0.789 -0.832
C 2.505 2.841 0.929
F 0.913 4.780 1.050
F 2.852 2.005 3.300
F 4.728 3.722 0.120
C -1.452 -2.458 -2.177
F -2.034 -1.145 -4.285
F -3.501 -3.834 -1.526
H -1.808 -3.233 2.654
H 0.357 -1.257 3.638
H 1.262 1.686 -2.651
H 3.126 -0.573 -1.022
H 0.108 -3.739 -2.573

0.0102 hartree higher:
17
positions
N -4.712 2.336 0.832
C -2.927 1.102 0.426
C -0.757 -0.642 0.000
N -0.288 -2.287 2.167
C 1.665 0.738 -0.838
C 2.526 2.850 0.989
F 0.886 4.826 0.971
F 2.864 2.006 3.316
F 4.732 3.707 0.132
C -1.430 -2.452 -2.175
F -2.045 -1.180 -4.246
F -3.438 -3.821 -1.546
H -1.855 -3.149 2.629
H 0.328 -1.279 3.631
H 1.212 1.666 -2.648
H 3.129 -0.510 -1.038
H 0.050 -3.726 -2.532

CC#C/C=C/C=C\C=C\C(F)F

Relaxed:
22
positions
C -9.017 1.323 -4.332
C -6.800 -0.094 -3.516
C -4.954 -1.254 -2.832
C -2.817 -2.682 -2.060
C -0.823 -1.694 -0.813
C 1.310 -3.221 -0.061
C 3.385 -2.415 1.187
C 3.858 0.150 2.013
C 5.954 0.842 3.249
C 6.376 3.487 4.072
F 8.544 4.414 3.037
F 6.698 3.594 6.624
H -8.704 3.347 -4.136
H -9.448 0.925 -6.305
H -10.660 0.814 -3.203
H -2.820 -4.681 -2.508
H -0.840 0.301 -0.375
H 1.206 -5.205 -0.561
H 4.840 -3.785 1.626
H 2.444 1.577 1.614
H 7.435 -0.494 3.705
H 4.834 4.754 3.568

0.0154 hartree higher:
22
positions
C -9.097 1.295 -4.315
C -6.758 -0.073 -3.486
C -5.009 -1.200 -2.803
C -2.828 -2.679 -2.065
C -0.799 -1.691 -0.859
C 1.338 -3.200 -0.123
C 3.393 -2.412 1.110
C 3.906 0.103 1.997
C 5.902 0.828 3.291
C 6.356 3.551 4.032
F 8.594 4.368 3.047
F 6.686 3.668 6.655
H -8.673 3.344 -4.158
H -9.452 0.891 -6.269
H -10.685 0.817 -3.161
H -2.892 -4.648 -2.443
H -0.848 0.257 -0.412
H 1.151 -5.202 -0.527
H 4.873 -3.727 1.688
H 2.464 1.596 1.685
H 7.460 -0.481 3.746
H 4.818 4.748 3.614